Calculated geometry of CNc1cc(N)nn1C(C)(C)C, C8H16N4 (isolated molecules, Å, at the energy minimum)

Rotational constants (GHz): 1.094, 0.885, 0.552

28
C8H16N4
H -0.920 -1.754 1.781
C 0.011 -1.961 1.255
H -2.159 -2.127 -0.363
N -1.663 0.358 -0.636
H 2.283 2.859 0.299
H 1.088 -1.437 -1.998
H -0.175 3.163 0.265
C 1.208 -1.734 -0.957
H -0.942 -3.313 -0.876
C 2.218 2.149 1.121
N -0.418 -0.049 -0.221
H 3.225 1.948 1.476
H -3.469 1.866 -1.307
C -1.661 1.669 -0.494
H 0.195 -3.035 1.279
H 1.638 2.609 1.927
H 1.768 0.153 1.288
N -2.809 2.414 -0.775
H 1.444 -2.798 -0.926
H 2.044 -1.179 -0.542
H -2.603 3.273 -1.259
C 0.324 1.011 0.190
H 0.823 -1.479 1.799
C -0.442 2.151 0.022
N 1.638 0.909 0.635
H -1.340 -1.927 -1.908
C -1.212 -2.257 -0.880
C -0.092 -1.485 -0.194